# Computed conformers of C=CCC[C@@H](CN)c1ccccc1 (isolated molecules, atoms numbered as in the SMILES, hydrogens last, from a machine-learned potential, ±0.4 kJ/mol)

conformer: shape | relative energy (kJ/mol)
1: C1-C2-C3-C4 121°; C2-C3-C4-C5 -64°; C3-C4-C5-C6 175°; C4-C5-C6-N7 -178°; C5-C6-N7-H24 58° | 0.00
2: C1-C2-C3-C4 -119°; C2-C3-C4-C5 -177°; C3-C4-C5-C6 176°; C4-C5-C6-N7 -173°; C5-C6-N7-H24 179° | 2.20
3: C1-C2-C3-C4 -120°; C2-C3-C4-C5 61°; C3-C4-C5-C6 64°; C4-C5-C6-N7 -177°; C5-C6-N7-H24 179° | 5.84
4: C1-C2-C3-C4 -118°; C2-C3-C4-C5 -177°; C3-C4-C5-C6 178°; C4-C5-C6-N7 -62°; C5-C6-N7-H24 77° | 6.63
5: C1-C2-C3-C4 120°; C2-C3-C4-C5 179°; C3-C4-C5-C6 174°; C4-C5-C6-N7 -63°; C5-C6-N7-H24 172° | 7.05